## Computed geometry and vibrations of CC(=O)[C@H]1CC[C@@H](O)CC1, C8H14O2 (isolated molecules, Å, at the energy minimum)

24
CC(=O)[C@H]1CC[C@@H](O)CC1
H -0.940 2.585 1.964
H -0.892 -2.259 -1.813
H 0.419 1.277 -1.907
O -1.124 -0.505 2.695
O 1.697 -1.714 -1.358
H 1.471 -2.611 -1.613
C -0.785 0.432 2.004
C 0.860 0.677 0.114
H -1.003 1.843 3.588
H 0.526 1.964 2.707
H -0.248 -1.825 0.546
C -0.895 -1.119 0.024
C -0.546 1.797 2.605
C 0.716 -0.834 -1.902
C -0.691 -1.237 -1.481
C -0.571 0.287 0.508
H -1.403 -0.594 -2.007
H 0.786 -0.842 -2.995
H -1.252 1.003 0.028
H 2.092 0.784 -1.659
H -1.918 -1.380 0.293
C 1.059 0.555 -1.394
H 1.080 1.698 0.426
H 1.562 0.017 0.627

Frequencies (harmonic, cm-1): 44, 84, 121, 190, 204, 214, 271, 303, 360, 391, 404, 455, 494, 555, 611, 685, 787, 807, 835, 895, 918, 946, 972, 986, 1010, 1048, 1062, 1091, 1108, 1146, 1152, 1191, 1224, 1256, 1262, 1306, 1319, 1335, 1367, 1381, 1386, 1396, 1399, 1417, 1439, 1476, 1478, 1484, 1489, 1492, 1504, 1766, 2983, 3004, 3022, 3038, 3044, 3046, 3056, 3068, 3091, 3098, 3108, 3117, 3160, 3838
Zero-point energy: 133.2 kcal/mol
Entropy at 298.15 K (vibrations below 60 cm^-1 counted as 60): 414.4 J/(mol K)
Rotational constants (GHz): 2.551, 0.840, 0.740